# Reaction enthalpies from bond strengths (calculated, gas phase, 298.15 K, bond dissociation enthalpies in kcal/mol, machine-learned potential, ±0.6 kcal/mol)

O=C(O)N1CCOC(C2CC2)C1 + ClCl → O=C(O)Cl + ClN1CCOC(C2CC2)C1; broken C-N in O=C(O)N1CCOC(C2CC2)C1 96.7, Cl-Cl in ClCl 57.8; formed C-Cl in O=C(O)Cl 84.1, N-Cl in ClN1CCOC(C2CC2)C1 56.7; ΔH 154.5 - 140.8 = 13.7 kcal/mol